Conformers, calculated (isolated molecules, atoms numbered as in the SMILES, hydrogens last, from a machine-learned potential, ±0.1 kcal/mol)

CN(C)[C@@H]1CC[C@@H](CC(=O)O)CC1

conformer: shape | energy above the lowest (kcal/mol)
1: C1-N2-C4-C5 72°; C6-C7-C8-C9 -168°; C7-C8-C9-O10 16°; C8-C9-O11-H28 -178°; N2 on C4 equatorial; C8 on C7 equatorial | 0.00
2: C1-N2-C4-C5 -72°; C6-C7-C8-C9 -168°; C7-C8-C9-O10 18°; C8-C9-O11-H28 -177°; N2 on C4 equatorial; C8 on C7 equatorial | 0.04
3: C1-N2-C4-C5 72°; C6-C7-C8-C9 -179°; C7-C8-C9-O10 -114°; C8-C9-O11-H28 -179°; N2 on C4 equatorial; C8 on C7 equatorial | 0.45
4: C1-N2-C4-C5 -59°; C6-C7-C8-C9 -59°; C7-C8-C9-O10 116°; C8-C9-O11-H28 179°; N2 on C4 equatorial; C8 on C7 equatorial | 0.46
5: C1-N2-C4-C5 -73°; C6-C7-C8-C9 64°; C7-C8-C9-O10 -3°; C8-C9-O11-H28 179°; N2 on C4 equatorial; C8 on C7 equatorial | 1.27

CSc1ccc(CCO)s1

1: C1-S2-C3-C4 -102°; C5-C6-C7-C8 91°; C6-C7-C8-O9 -62°; C7-C8-O9-H20 57° | 0.00
2: C1-S2-C3-C4 -97°; C5-C6-C7-C8 -91°; C6-C7-C8-O9 61°; C7-C8-O9-H20 -59° | 0.01
3: C1-S2-C3-C4 -99°; C5-C6-C7-C8 -94°; C6-C7-C8-O9 -66°; C7-C8-O9-H20 64° | 0.38
4: C1-S2-C3-C4 -99°; C5-C6-C7-C8 -105°; C6-C7-C8-O9 180°; C7-C8-O9-H20 180° | 1.36